Enthalpies of isomers, computed (gas phase, 298.15 K)

C5H7NO4 (±1.9 kJ/mol)

isomer: enthalpy above the lowest of these (kJ/mol)
O=C(/C=C/CO)C[N+](=O)[O-]: 169
C=C[C@@H](OC(C)=O)[N+](=O)[O-]: 106
O=C(O)N([C@@H]1CO1)[C@H]1CO1: 0

C4H7NO (±0.7 kJ/mol)

CO/C=C\C=N: 11
CO/C=C/C=N: 0

C17H31F2N3O (±1.4 kJ/mol)

CNN[C@@H]1C[C@@H](CCC(=O)[C@H]2CC[C@H](C)[C@@H]2C(F)F)CN(C)C1: 10
CNN[C@@H]1C[C@H](CCC(=O)[C@@H]2CC[C@@H](C)[C@@H]2C(F)F)CN(C)C1: 8
CNN[C@@H]1C[C@@H](CCC(=O)[C@@H]2CC[C@H](C)[C@@H]2C(F)F)CN(C)C1: 2
CNN[C@@H]1C[C@@H](CCC(=O)[C@@H]2CC[C@@H](C)[C@@H]2C(F)F)CN(C)C1: 0